Conformers, calculated (isolated molecules, atoms numbered as in the SMILES, hydrogens last, machine-learned potential, ±0.4 kJ/mol):

**CN[C@H]1C[C@H](C(C)=O)[C@H](P(C)C)N1**

| conformer | shape | relative energy (kJ/mol) |
| --- | --- | --- |
| 1 | C1-N2-C3-C4 178°; C4-C5-C6-C7 149°; C5-C9-P10-C11 170° | 0.00 |
| 2 | C1-N2-C3-C4 75°; C4-C5-C6-C7 148°; C5-C9-P10-C11 170° | 0.53 |
| 3 | C1-N2-C3-C4 172°; C4-C5-C6-C7 148°; C5-C9-P10-C11 73° | 0.56 |
| 4 | C1-N2-C3-C4 81°; C4-C5-C6-C7 159°; C5-C9-P10-C11 -175° | 7.07 |
| 5 | C1-N2-C3-C4 166°; C4-C5-C6-C7 146°; C5-C9-P10-C11 -89° | 8.73 |

**CN[C@H]1C[C@H](C(C)=O)[C@@H](P(C)C)N1**

| conformer | shape | relative energy (kJ/mol) |
| --- | --- | --- |
| 1 | C1-N2-C3-C4 66°; C4-C5-C6-C7 167°; C5-C9-P10-C11 168° | 0.00 |
| 2 | C1-N2-C3-C4 168°; C4-C5-C6-C7 87°; C5-C9-P10-C11 -165° | 2.39 |
| 3 | C1-N2-C3-C4 67°; C4-C5-C6-C7 84°; C5-C9-P10-C11 -64° | 2.83 |
| 4 | C1-N2-C3-C4 66°; C4-C5-C6-C7 166°; C5-C9-P10-C11 175° | 3.75 |
| 5 | C1-N2-C3-C4 66°; C4-C5-C6-C7 86°; C5-C9-P10-C11 48° | 6.30 |

**CN[C@H]1C[C@@H](C(C)=O)[C@H](P(C)C)N1**

| conformer | shape | relative energy (kJ/mol) |
| --- | --- | --- |
| 1 | C1-N2-C3-C4 83°; C4-C5-C6-C7 -34°; C5-C9-P10-C11 170° | 0.00 |
| 2 | C1-N2-C3-C4 168°; C4-C5-C6-C7 -62°; C5-C9-P10-C11 169° | 2.50 |
| 3 | C1-N2-C3-C4 170°; C4-C5-C6-C7 -180°; C5-C9-P10-C11 -73° | 2.51 |
| 4 | C1-N2-C3-C4 71°; C4-C5-C6-C7 157°; C5-C9-P10-C11 -70° | 2.52 |
| 5 | C1-N2-C3-C4 167°; C4-C5-C6-C7 -91°; C5-C9-P10-C11 -80° | 3.29 |

**CN[C@H]1C[C@@H](C(C)=O)[C@@H](P(C)C)N1**

| conformer | shape | relative energy (kJ/mol) |
| --- | --- | --- |
| 1 | C1-N2-C3-C4 179°; C4-C5-C6-C7 -148°; C5-C9-P10-C11 -170° | 0.00 |
| 2 | C1-N2-C3-C4 77°; C4-C5-C6-C7 -150°; C5-C9-P10-C11 87°; hydrogen bond N2-H···O8 2.16 Å | 3.59 |
| 3 | C1-N2-C3-C4 65°; C4-C5-C6-C7 -137°; C5-C9-P10-C11 96° | 7.57 |
| 4 | C1-N2-C3-C4 63°; C4-C5-C6-C7 -161°; C5-C9-P10-C11 72° | 8.03 |
| 5 | C1-N2-C3-C4 65°; C4-C5-C6-C7 47°; C5-C9-P10-C11 -174° | 8.14 |

**CN[C@H]1C[C@H](C(F)(F)F)CN[C@H]1CCc1[nH]ncc1[Si](C)(C)C**

| conformer | shape | relative energy (kJ/mol) |
| --- | --- | --- |
| 1 | C1-N2-C3-C4 60°; C4-C5-C6-F7 179°; N11-C12-C13-C14 -178°; C12-C13-C14-C15 52°; C13-C14-C15-N16 -125°; N2 on C3 axial; C6 on C5 equatorial; C13 on C12 equatorial | 0.00 |
| 2 | C1-N2-C3-C4 67°; C4-C5-C6-F7 178°; N11-C12-C13-C14 -68°; C12-C13-C14-C15 174°; C13-C14-C15-N16 15°; N2 on C3 axial; C6 on C5 equatorial; C13 on C12 equatorial | 8.27 |
| 3 | C1-N2-C3-C4 167°; C4-C5-C6-F7 52°; N11-C12-C13-C14 -60°; C12-C13-C14-C15 179°; C13-C14-C15-N16 -88°; N2 on C3 equatorial; C6 on C5 axial; C13 on C12 axial | 8.59 |
| 4 | C1-N2-C3-C4 65°; C4-C5-C6-F7 178°; N11-C12-C13-C14 45°; C12-C13-C14-C15 -175°; C13-C14-C15-N16 -83°; N2 on C3 axial; C6 on C5 equatorial; C13 on C12 equatorial | 11.84 |
| 5 | C1-N2-C3-C4 60°; C4-C5-C6-F7 174°; N11-C12-C13-C14 50°; C12-C13-C14-C15 70°; C13-C14-C15-N16 29°; N2 on C3 equatorial; C6 on C5 axial; C13 on C12 axial; hydrogen bond N16-H···N2 2.03 Å | 15.28 |

**CN[C@H]1C[C@H](C(F)(F)F)CN[C@@H]1CCc1[nH]ncc1[Si](C)(C)C**

| conformer | shape | relative energy (kJ/mol) |
| --- | --- | --- |
| 1 | C1-N2-C3-C4 -59°; C4-C5-C6-F7 -60°; N11-C12-C13-C14 -64°; C12-C13-C14-C15 86°; C13-C14-C15-N16 -77°; N2 on C3 equatorial; C6 on C5 axial; C13 on C12 equatorial; hydrogen bond N16-H···N11 2.28 Å | 0.00 |
| 2 | C1-N2-C3-C4 70°; C4-C5-C6-F7 -59°; N11-C12-C13-C14 71°; C12-C13-C14-C15 -92°; C13-C14-C15-N16 57°; hydrogen bond N16-H···N11 2.03 Å | 3.07 |
| 3 | C1-N2-C3-C4 84°; C4-C5-C6-F7 -178°; N11-C12-C13-C14 59°; C12-C13-C14-C15 51°; C13-C14-C15-N16 -100° | 3.22 |
| 4 | C1-N2-C3-C4 99°; C4-C5-C6-F7 -61°; N11-C12-C13-C14 170°; C12-C13-C14-C15 -168°; C13-C14-C15-N16 -86°; N2 on C3 axial; C6 on C5 equatorial; C13 on C12 axial | 6.45 |
| 5 | C1-N2-C3-C4 61°; C4-C5-C6-F7 55°; N11-C12-C13-C14 -59°; C12-C13-C14-C15 -79°; C13-C14-C15-N16 -64° | 10.06 |